## Geometry (calculated, gas phase, Å, at the energy minimum)

25
C7H14N2O2
H 2.7602 2.0729 -0.1790
H -2.2130 -2.6535 -2.4016
H 1.5185 2.8036 0.8590
O -1.9306 -1.8795 0.4968
H 1.0958 2.1927 -0.7550
H -0.3233 1.3582 1.6301
H 2.0879 1.1425 2.6344
H -0.5717 -3.1695 -2.0462
H -1.0318 -0.3185 -2.0628
C -1.4376 -1.8323 -0.6059
H -0.0766 -0.3957 1.5469
H 0.3926 -0.8798 -1.1747
N 1.4430 0.6889 0.6546
H -1.8273 2.1712 0.3901
H 3.3197 0.4940 1.5381
C -1.5420 -2.9579 -1.5974
N -0.7817 0.5065 -0.1861
C -0.6617 -0.6117 -1.0809
C 1.7160 2.0118 0.1200
C 0.0426 0.5371 0.9948
C -1.7993 1.3835 -0.3762
H 2.0761 -0.5774 2.1917
H -1.9359 -3.8451 -1.1127
C 2.2707 0.4266 1.8187
O -2.5906 1.3314 -1.2966

Structure: CC(=O)CN(C=O)CN(C)C